Calculated positions (Å), relaxed molecules. Atoms in no particular order

Positions:
H1 -1.08 2.24 -2.95
O2 -0.62 -0.24 -0.78
H3 1.17 2.42 -1.72
H4 0.63 -1.69 3.99
H5 -1.35 -1.85 0.84
H6 -2.09 0.81 -2.65
H7 0.94 2.91 0.56
H8 -1.05 -1.61 3.26
H9 -1.84 2.02 -1.37
H10 0.13 1.53 0.87
C11 0.57 -1.76 1.78
C12 0.87 1.63 -1.02
O13 0.43 -0.43 2.29
H14 1.76 1.02 -0.81
N15 0.29 2.24 0.16
H16 -0.22 -3.16 0.38
C17 -0.15 0.75 -1.73
O18 1.17 -1.55 -1.19
C19 -0.32 -2.10 0.61
C20 -1.37 1.50 -2.20
H21 1.60 -2.09 1.70
H22 0.34 0.23 -2.55
C23 0.02 -1.53 3.12
C24 0.17 -1.30 -0.57

SMILES: C[C@@H](CN)OC(=O)C[C@@H]1CO1


Positions:
H1 1.98 -1.48 3.82
H2 0.29 0.48 -2.70
C3 0.24 -0.49 2.96
H4 -1.77 -0.14 -0.50
H5 -1.00 2.59 -2.91
H6 -1.59 -1.06 -1.99
H7 2.27 -2.37 1.25
B8 0.12 -1.32 -0.58
C9 -0.01 1.89 -1.04
C10 -0.39 0.71 -1.89
O11 -0.31 -0.44 1.74
C12 1.35 -1.27 2.97
H13 0.90 2.42 -1.27
C14 0.47 -1.21 0.90
H15 0.83 -2.00 -1.25
C16 -1.15 2.00 -2.02
C17 -1.04 -0.49 -1.23
H18 -0.27 0.06 3.73
H19 -0.26 1.84 0.01
H20 -2.15 2.02 -1.63
C21 1.50 -1.73 1.64

SMILES: B(CC1CC1)c1ccco1


Positions:
H1 0.21 -1.67 -0.75
H2 3.98 0.25 -2.04
C3 3.24 1.69 0.60
C4 -3.08 -0.97 0.81
H5 2.45 2.26 0.12
H6 2.75 -1.00 -2.01
H7 0.81 -2.51 0.70
C8 0.49 -1.55 0.30
H9 -5.19 -1.04 0.39
C10 -0.59 -0.80 1.15
H11 2.27 0.71 -1.95
C12 -1.86 -0.43 0.44
H13 4.21 2.08 0.28
P14 3.14 -0.10 0.21
C15 -1.86 0.46 -0.63
H16 -0.83 -1.33 2.08
C17 1.41 -0.37 0.59
C18 3.01 -0.02 -1.62
C19 -3.05 0.75 -1.27
C20 -4.23 -0.62 0.11
H21 -0.94 0.92 -0.96
H22 0.46 1.22 1.85
N23 -4.23 0.22 -0.92
C24 0.47 0.27 1.32
H25 -3.07 1.43 -2.11
H26 -3.15 -1.66 1.64
H27 3.17 1.83 1.68

SMILES: CP(C)C1=C[C@@H](c2ccncc2)C1


Positions:
H1 0.61 2.37 2.90
H2 1.22 1.15 -1.51
H3 2.07 -1.69 1.44
O4 -1.51 -0.16 1.16
N5 1.87 -1.23 0.56
H6 -1.79 -2.43 -1.54
C7 -0.30 -0.16 1.03
C8 0.25 0.75 -1.80
H9 -0.53 1.26 -1.23
C10 -1.57 -1.38 -1.75
H11 1.48 0.77 1.29
Cl12 -0.27 3.35 0.96
H13 -1.86 -1.17 -2.78
C14 -0.05 1.98 2.13
H15 -2.16 -0.75 -1.07
P16 0.22 -1.07 -1.58
C17 0.43 -1.24 0.27
H18 0.10 0.96 -2.86
H19 -0.07 -2.18 0.52
N20 0.50 0.83 1.53
H21 -1.03 1.75 2.51
H22 2.37 -1.72 -0.17

SMILES: CP(C)[C@@H](N)C(=O)NCCl


Positions:
H1 -3.89 0.21 -0.97
F2 4.14 -1.76 0.44
H3 -2.98 -1.71 0.31
C4 -2.85 0.17 -0.70
C5 -2.33 -0.90 0.01
N6 -2.92 3.24 -2.40
H7 1.56 -1.88 1.06
C8 -0.65 1.18 -0.73
H9 3.87 0.17 0.85
C10 1.31 0.10 0.30
H11 1.84 1.02 0.08
C12 -0.98 -0.94 0.35
C13 -2.51 2.33 -1.80
H14 -0.61 -1.78 0.92
H15 0.00 1.99 -1.03
C16 -0.12 0.10 -0.02
C17 2.00 -0.92 0.82
F18 3.68 -1.01 2.44
C19 -2.00 1.21 -1.07
C20 3.45 -0.80 1.11

SMILES: N#Cc1cccc(/C=C/C(F)F)c1


Positions:
H1 -1.56 -3.92 -1.42
O2 0.31 -1.32 2.53
S3 -0.76 -2.50 0.38
H4 -0.72 0.30 -1.92
H5 -1.55 -1.89 -3.08
H6 1.18 3.09 -0.33
O7 0.69 0.88 2.79
C8 0.30 -0.20 2.08
H9 -0.38 2.15 1.26
H10 1.67 0.47 -1.22
C11 -0.82 -0.65 -1.41
C12 -1.29 -2.91 -1.20
C13 -0.10 1.55 0.40
C14 -1.27 -1.84 -2.04
H15 -0.87 1.66 -0.36
C16 -0.52 -0.85 -0.09
O17 1.60 1.42 -1.36
C18 1.24 2.02 -0.13
N19 -0.09 0.14 0.82
H20 2.01 1.86 0.63
H21 0.93 0.53 3.66

SMILES: O=C(O)N(CCO)c1cccs1


Positions:
H1 -1.41 0.60 1.10
C2 -1.17 -0.44 1.27
C3 0.65 -2.16 1.40
O4 -0.51 0.77 -2.77
H5 -1.73 -1.05 0.56
H6 1.85 -0.55 -0.41
C7 1.10 0.19 2.13
H8 0.11 -2.80 0.70
H9 1.71 -2.36 1.30
S10 0.69 1.47 -2.05
H11 0.24 -1.00 -1.00
O12 0.50 2.87 -2.04
H13 0.80 -0.05 3.15
C14 0.78 -0.39 -0.28
O15 0.50 1.01 -0.57
H16 0.90 1.25 1.95
H17 0.34 -2.43 2.41
C18 0.33 -0.68 1.14
C19 -1.82 1.30 -2.47
H20 -2.02 1.22 -1.41
H21 -2.51 0.69 -3.04
H22 2.17 0.03 2.04
H23 -1.50 -0.71 2.28
H24 -1.87 2.34 -2.78
O25 1.85 0.87 -2.60

SMILES: COS(=O)(=O)OCC(C)(C)C


Positions:
H1 0.70 2.25 0.60
C2 -0.06 0.47 -0.26
H3 -0.48 0.37 1.81
C4 1.08 1.43 -0.02
H5 -0.31 -2.23 0.19
H6 1.12 1.61 -1.93
N7 -0.39 0.31 -1.48
C8 -0.10 -1.63 1.08
H9 -1.60 -0.59 -2.57
O10 -1.45 -0.60 -1.62
H11 -0.55 -2.12 1.94
H12 -1.75 -0.27 0.77
H13 0.98 -1.60 1.22
C14 -0.67 -0.22 0.91
H15 1.84 0.91 0.57
O16 1.65 1.94 -1.19

SMILES: CC/C(CO)=N\O